A relaxed molecule: computed positions (Å); atoms in the order of the SMILES, hydrogens last

CC(C)(C)COC(=N)CC=O

26
CC(C)(C)COC(=N)CC=O
C 1.696 -0.034 1.303
C 1.367 0.811 0.076
C 2.644 1.088 -0.714
C 0.730 2.131 0.503
C 0.435 0.053 -0.852
O -0.792 -0.224 -0.161
C -1.712 -0.911 -0.859
N -1.500 -1.289 -2.051
C -2.936 -1.145 -0.016
C -2.635 -2.042 1.164
O -3.299 -3.008 1.442
H 0.799 -0.247 1.885
H 2.401 0.492 1.946
H 2.147 -0.983 1.012
H 2.436 1.684 -1.603
H 3.120 0.158 -1.030
H 3.357 1.638 -0.100
H 1.422 2.699 1.124
H -0.180 1.959 1.075
H 0.479 2.740 -0.366
H 0.877 -0.890 -1.175
H 0.206 0.637 -1.745
H -2.301 -1.798 -2.405
H -3.262 -0.180 0.380
H -3.738 -1.587 -0.600
H -1.761 -1.754 1.770

Double bonds: C7=N8, C10=O11

Angles: C1–C2–C3 110°, C1–C2–C4 110°, C1–C2–C5 110°, C3–C2–C4 110°, C3–C2–C5 107°, C4–C2–C5 110°, C2–C5–O6 109°, C5–O6–C7 116°, O6–C7–N8 122°, O6–C7–C9 110°, N8–C7–C9 128°, C7–C9–C10 112°, C9–C10–O11 123°